## Reaction energies, calculated (gas phase, 298.15 K, ±3 kJ/mol)

reaction,type,reaction enthalpy (kJ/mol),Gibbs energy of reaction (kJ/mol),log10 K
C#Cc1cncc(S(C)(=O)=O)c1 + [H][H] ⇌ C=Cc1cncc(S(C)(=O)=O)c1,hydrogenation of the C#C bond to C=C,-176.2,-139.8,24.5